Calculated positions (Å), displacements from the relaxed shape (Å), forces (eV/Å, ±0.009) and work on the way back, half of force times distance (eV), distorted molecules. Atoms in the order of the SMILES, hydrogens last

N#C/C=C(\CC(=O)O)C1CC1:

20
positions, displacements, forces, work
N -2.682 -1.169 2.603 0.012 0.003 0.004 -3.459 -4.672 6.428 0.015
C -2.239 -0.585 1.788 -0.009 -0.041 0.045 4.275 6.089 -8.140 0.327
C -1.651 0.254 0.668 0.011 0.029 -0.014 0.524 -2.194 1.605 0.040
C -0.391 -0.011 0.215 0.025 -0.029 -0.012 -1.744 1.563 -0.011 0.044
C 0.499 -1.029 0.801 0.025 0.008 -0.012 -0.551 -1.227 -0.047 0.012
C 1.695 -0.439 1.476 0.005 0.021 -0.017 1.106 -1.061 0.474 0.012
O 1.964 0.713 1.637 0.035 0.005 -0.009 -0.187 0.428 -0.088 0.002
O 2.512 -1.446 1.924 0.009 -0.007 -0.006 -0.502 0.282 -0.273 0.002
C 0.162 0.791 -0.913 0.018 0.004 -0.005 -2.010 -0.984 -0.562 0.019
C 0.007 0.214 -2.312 -0.016 0.009 -0.014 0.754 0.400 0.140 0.005
C -0.734 1.477 -1.926 -0.010 0.022 0.002 0.476 -1.369 0.324 0.017
H -2.282 1.025 0.275 0.006 0.029 0.016 -0.069 0.131 -0.117 -0.001
H -0.031 -1.685 1.520 0.019 -0.033 -0.025 0.305 0.475 -0.195 0.003
H 0.809 -1.720 -0.003 -0.018 -0.011 -0.031 0.259 0.309 0.330 0.009
H 3.268 -1.039 2.363 0.024 -0.036 -0.006 -0.066 0.144 -0.022 0.003
H 1.062 1.256 -0.689 -0.024 -0.013 -0.005 1.502 0.775 0.237 0.024
H -0.535 -0.710 -2.409 0.023 -0.010 -0.007 -0.224 -0.011 0.030 0.003
H 0.887 0.286 -2.948 0.013 0.001 0.008 -0.338 0.066 0.034 0.002
H -0.375 2.381 -2.332 0.002 -0.012 -0.001 0.249 0.812 -0.326 0.004
H -1.797 1.385 -1.853 -0.003 0.011 -0.027 -0.299 0.044 0.179 0.002

Sum of the work: 0.545 eV. Energy above the relaxed shape: 0.535 eV

COc1ccc(CCO[N+](=O)[O-])cc1:

25
positions, displacements, forces, work
C -3.736 -1.874 1.508 0.012 0.050 -0.046 1.037 -7.696 2.449 0.243
O -2.978 -2.287 0.417 0.029 -0.100 0.038 0.459 1.825 -0.717 0.098
C -1.814 -1.476 0.164 0.014 0.053 -0.072 -5.354 -3.853 1.836 0.206
C -1.342 -0.724 1.148 -0.026 -0.104 -0.009 3.848 5.705 3.519 0.363
C -0.075 -0.036 0.962 0.012 -0.027 0.056 -4.643 -4.490 -3.395 0.062
C 0.542 -0.308 -0.252 -0.101 -0.019 -0.010 5.901 1.860 1.001 0.321
C 2.008 0.271 -0.504 0.064 -0.145 0.010 -6.741 3.827 -1.706 0.502
C 1.676 1.710 -1.173 -0.002 -0.020 0.055 5.332 -4.491 -2.063 0.017
O 2.980 2.347 -1.503 0.086 -0.092 0.043 -1.628 -0.118 1.735 0.027
N 3.477 3.105 -0.362 0.031 -0.023 0.097 3.180 1.340 -5.545 0.235
O 2.866 3.285 0.590 0.038 0.151 0.011 -2.803 -0.508 3.595 0.072
O 4.498 3.662 -0.721 0.005 0.015 -0.001 0.120 -0.599 0.635 0.005
C 0.204 -1.173 -1.160 0.095 0.028 -0.003 -6.433 -5.364 -3.283 0.376
C -1.270 -1.865 -0.938 -0.162 -0.047 -0.013 8.899 4.391 -1.984 0.811
H -4.096 -0.960 1.552 -0.055 -0.085 -0.057 -0.986 4.723 -0.012 0.173
H -3.116 -2.235 2.480 0.063 -0.046 0.033 -1.666 1.328 -1.695 0.111
H -4.647 -2.558 1.469 -0.012 -0.012 -0.024 1.104 0.800 0.211 0.014
H -1.846 -0.341 2.070 0.003 0.041 0.006 -0.003 -1.172 -1.089 0.027
H 0.304 0.637 1.574 -0.002 -0.056 -0.056 1.523 2.802 3.037 0.165
H 2.360 0.556 0.366 -0.106 -0.059 -0.055 2.286 0.780 4.424 0.266
H 2.677 -0.177 -1.110 0.085 0.024 0.027 1.697 -1.988 -1.858 -0.023
H 1.047 2.314 -0.731 0.027 -0.061 -0.080 -2.754 3.102 3.136 0.257
H 1.266 1.564 -2.126 0.022 0.003 0.085 -0.377 -0.443 -1.532 0.070
H 0.728 -1.519 -2.109 0.067 -0.080 -0.052 -0.436 0.895 1.639 0.093
H -1.559 -2.549 -1.595 -0.039 -0.019 0.031 -1.561 -2.656 -2.338 -0.019

Sum of the work: 4.470 eV. Energy above the relaxed shape: 4.677 eV

C=CC/C=C/c1ccc(Cl)cc1:

23
positions, displacements, forces, work
C 0.690 -3.506 2.980 0.060 0.015 0.075 -3.143 -3.413 -9.708 0.484
C 0.914 -2.858 1.721 0.046 0.061 -0.020 -2.174 -3.857 3.712 0.205
C 1.501 -1.531 1.562 0.004 0.032 -0.043 -5.274 -1.750 3.020 0.103
C 0.621 -0.578 1.044 0.060 0.005 0.082 -2.733 2.677 -4.468 0.258
C 0.898 0.000 -0.184 0.105 -0.008 0.031 -4.506 1.361 2.411 0.205
C -0.012 0.942 -0.860 0.072 -0.023 0.040 -3.397 1.550 -0.528 0.151
C -1.431 1.235 -0.482 -0.039 0.002 -0.001 8.338 -6.155 3.221 0.170
C -1.995 2.148 -1.115 0.188 -0.007 0.034 -10.886 6.115 -2.063 1.080
C -1.685 2.871 -2.261 -0.015 0.051 -0.004 3.092 -2.133 0.976 0.080
Cl -2.733 3.911 -2.981 -0.076 -0.061 0.110 -1.038 1.181 -0.830 0.042
C -0.372 2.573 -2.689 0.010 0.004 0.014 -4.082 4.952 -3.464 0.035
C 0.299 1.719 -2.005 -0.099 0.076 0.017 8.809 -5.519 2.961 0.621
H 0.901 -3.062 3.784 0.003 -0.010 -0.058 1.831 3.260 6.411 0.199
H -0.009 -4.487 3.025 -0.177 0.010 0.074 2.076 2.382 -0.175 0.178
H 0.492 -3.399 0.871 -0.093 0.011 0.054 0.380 0.391 -0.050 0.017
H 2.329 -1.636 1.145 -0.077 -0.004 0.142 7.206 -0.268 -4.218 0.576
H 1.653 -1.159 2.475 -0.131 0.046 -0.121 1.280 0.896 4.168 0.315
H -0.412 -0.418 1.522 -0.058 -0.042 0.015 1.852 -0.236 -0.636 0.054
H 1.742 -0.036 -0.731 0.015 0.177 -0.007 3.247 -0.982 -1.131 0.059
H -1.704 0.697 0.390 0.102 -0.015 0.021 -1.215 -0.023 0.453 0.057
H -3.222 2.345 -0.769 -0.029 -0.012 0.053 3.446 -0.355 -0.840 0.070
H 0.020 3.141 -3.547 0.019 0.051 0.021 0.030 -0.575 0.473 0.009
H 1.502 1.559 -2.287 0.097 0.113 0.080 -3.140 0.498 0.303 0.112

Sum of the work: 5.080 eV. Energy above the relaxed shape: 5.088 eV